Bond dissociation enthalpies (calculated, isolated molecules, 298.15 K, some bonds left out, from a machine-learned potential, ±0.5 kcal/mol)

CCc1nnc(B(O)OC#N)nc1OC(F)(F)F:

bond	radicals formed	bond dissociation enthalpy (kcal/mol)
C-C	methyl radical ([CH3]) + [CH2]c1nnc(B(O)OC#N)nc1OC(F)(F)F	79.2
C-O	CCc1nnc(B(O)OC#N)nc1[O] + F[C](F)F	85.7
C-H	[CH2]Cc1nnc(B(O)OC#N)nc1OC(F)(F)F + hydrogen atom ([H])	102.3
C-C	ethyl radical ([CH2]C) + N#COB(O)c1nn[c]c(OC(F)(F)F)n1	103.9
C-O	CCc1[c]nc(B(O)OC#N)nn1 + [O]C(F)(F)F	107.1
C-O	CCc1nnc(B([O])O)nc1OC(F)(F)F + [C]#N	114.3
B-O	CCc1nnc([B]O)nc1OC(F)(F)F + N#C[O]	117.1
C-B	CCc1nn[c]nc1OC(F)(F)F + N#CO[B]O	119.2
O-H	CCc1nnc(B([O])OC#N)nc1OC(F)(F)F + hydrogen atom ([H])	122.4
C-F	CCc1nnc(B(O)OC#N)nc1O[C](F)F + fluorine atom ([F])	126.4
B-O	CCc1nnc([B]OC#N)nc1OC(F)(F)F + hydroxyl radical ([OH])	158.3

CCC1CNC(C(C)=O)C1:

bond	radicals formed	bond dissociation enthalpy (kcal/mol)
C-H	CCC1CN[C](C(C)=O)C1 + hydrogen atom ([H])	74.0
C-C	CCC1C[CH]NC1 + acetyl radical (C[C]=O)	76.3
C-C	CCC1CNC([C]=O)C1 + methyl radical ([CH3])	84.5
C-C	ethyl radical ([CH2]C) + CC(=O)C1C[CH]CN1	87.2
C-C	methyl radical ([CH3]) + [CH2]C1CNC(C(C)=O)C1	89.0
C-H	CCC1[CH]NC(C(C)=O)C1 + hydrogen atom ([H])	91.4
N-H	CCC1C[N]C(C(C)=O)C1 + hydrogen atom ([H])	93.0
C-H	[CH2]C(=O)C1CC(CC)CN1 + hydrogen atom ([H])	96.4
C-H	CC[C]1CNC(C(C)=O)C1 + hydrogen atom ([H])	97.2
C-H	CCC1[CH]C(C(C)=O)NC1 + hydrogen atom ([H])	97.6
C-H	C[CH]C1CNC(C(C)=O)C1 + hydrogen atom ([H])	98.5
C-H	[CH2]CC1CNC(C(C)=O)C1 + hydrogen atom ([H])	101.4

C=CCOC(=O)CO[N+](=O)[O-]:

bond	radicals formed	bond dissociation enthalpy (kcal/mol)
N-O	C=CCOC(=O)C[O] + O=[N+][O-]	42.2
C-O	[CH2]C(=O)OCC=C + [O][N+](=O)[O-]	76.0
C-O	allyl radical ([CH2]C=C) + [O]C(=O)CO[N+](=O)[O-]	77.3
C-H	C=C[CH]OC(=O)CO[N+](=O)[O-] + hydrogen atom ([H])	84.3
C-C	C=CCO[C]=O + [CH2]O[N+](=O)[O-]	90.5
C-C	vinyl radical ([CH]=C) + [CH2]OC(=O)CO[N+](=O)[O-]	100.4
C-O	C=CC[O] + O=[C]CO[N+](=O)[O-]	101.1
C-H	C=[C]COC(=O)CO[N+](=O)[O-] + hydrogen atom ([H])	109.5
C-H	[CH]=CCOC(=O)CO[N+](=O)[O-] + hydrogen atom ([H])	111.4

COC(CN)=NCc1ccc(OC)cc1:

bond	radicals formed	bond dissociation enthalpy (kcal/mol)
C-O	COC(CN)=NCc1ccc([O])cc1 + methyl radical ([CH3])	64.6
C-N	COC(=[N])CN + [CH2]c1ccc(OC)cc1	66.9
C-O	methyl radical ([CH3]) + COc1ccc(CN=C([O])CN)cc1	71.7
C-N	[CH2]C(=NCc1ccc(OC)cc1)OC + amino radical ([NH2])	79.4
C-H	COC(CN)=N[CH]c1ccc(OC)cc1 + hydrogen atom ([H])	79.8
C-H	COC([CH]N)=NCc1ccc(OC)cc1 + hydrogen atom ([H])	81.5
C-C	CO[C]=NCc1ccc(OC)cc1 + [CH2]N	87.1
C-C	[CH2]N=C(CN)OC + COc1cc[c]cc1	93.6
C-O	methoxy radical (C[O]) + COc1ccc(CN=[C]CN)cc1	95.5
C-H	[CH2]Oc1ccc(CN=C(CN)OC)cc1 + hydrogen atom ([H])	97.7
C-H	[CH2]OC(CN)=NCc1ccc(OC)cc1 + hydrogen atom ([H])	98.8
N-H	COC(C[NH])=NCc1ccc(OC)cc1 + hydrogen atom ([H])	101.7
C-O	COC(CN)=NCc1cc[c]cc1 + methoxy radical (C[O])	102.0
C-H	COC(CN)=NCc1[c]cc(OC)cc1 + hydrogen atom ([H])	112.3
C-H	COC(CN)=NCc1c[c]c(OC)cc1 + hydrogen atom ([H])	114.4

CC(=O)NCNC(=O)NCF:

bond	radicals formed	bond dissociation enthalpy (kcal/mol)
C-C	methyl radical ([CH3]) + O=[C]NCNC(=O)NCF	90.0
C-N	[CH2]NC(C)=O + [NH]C(=O)NCF	91.2
C-N	CC([NH])=O + [CH2]NC(=O)NCF	95.3
C-N	CC(=O)NCN[C]=O + [NH]CF	95.9
C-N	CC(=O)NCNC([NH])=O + [CH2]F	98.1
C-H	[CH2]C(=O)NCNC(=O)NCF + hydrogen atom ([H])	98.3
C-N	CC(=O)NC[NH] + O=[C]NCF	99.3
C-H	CC(=O)NCNC(=O)N[CH]F + hydrogen atom ([H])	99.7
C-H	CC(=O)N[CH]NC(=O)NCF + hydrogen atom ([H])	99.8
C-N	acetyl radical (C[C]=O) + [NH]CNC(=O)NCF	100.0
N-H	CC(=O)NCNC(=O)[N]CF + hydrogen atom ([H])	106.3
N-H	CC(=O)NC[N]C(=O)NCF + hydrogen atom ([H])	108.0
C-F	[CH2]NC(=O)NCNC(C)=O + fluorine atom ([F])	110.5
N-H	CC(=O)[N]CNC(=O)NCF + hydrogen atom ([H])	111.5

OCCC=CCBr:

bond	radicals formed	bond dissociation enthalpy (kcal/mol)
C-Br	[CH2]C=CCCO + bromine atom ([Br])	57.0
C-C	[CH2]O + [CH2]C=CCBr	72.3
C-H	OC[CH]C=CCBr + hydrogen atom ([H])	87.0
C-H	OCCC=C[CH]Br + hydrogen atom ([H])	87.0
C-H	O[CH]CC=CCBr + hydrogen atom ([H])	94.9
C-O	hydroxyl radical ([OH]) + [CH2]CC=CCBr	95.5
C-C	[CH]=CCCO + [CH2]Br	101.6
C-C	[CH2]CO + [CH]=CCBr	103.3
O-H	[O]CCC=CCBr + hydrogen atom ([H])	106.2
C-H	OCC[C]=CCBr + hydrogen atom ([H])	108.6
C-H	OCCC=[C]CBr + hydrogen atom ([H])	110.5

C#Cc1ncc(Cl)cn1:

bond	radicals formed	bond dissociation enthalpy (kcal/mol)
C-Cl	C#Cc1nc[c]cn1 + chlorine atom ([Cl])	96.9
C-H	C#Cc1n[c]c(Cl)cn1 + hydrogen atom ([H])	108.0
C-C	[C]#C + Clc1cn[c]nc1	133.8
C-H	[C]#Cc1ncc(Cl)cn1 + hydrogen atom ([H])	134.1

CC(C)(N)O:

bond	radicals formed	bond dissociation enthalpy (kcal/mol)
C-C	methyl radical ([CH3]) + C[C](N)O	86.3
C-N	C[C](C)O + amino radical ([NH2])	88.2
C-O	C[C](C)N + hydroxyl radical ([OH])	94.7
N-H	CC(C)([NH])O + hydrogen atom ([H])	102.6
C-H	[CH2]C(C)(N)O + hydrogen atom ([H])	102.6
O-H	CC(C)(N)[O] + hydrogen atom ([H])	104.9